**Tautomeric equilibria, computed (gas phase, 298.15 K, ±1.5 kJ/mol)**

tautomer A,tautomer B,ΔH (A to B) (kJ/mol),ΔG (A to B) (kJ/mol)
SC=CC1CO1,S=CCC1CO1,7.3,8.2
[O-][N+](O)=C1CCCS1,O=[N+]([O-])C1CCCS1,-40.3,-39.3
[O-][NH+](O)C1=CCCS1,O=[N+]([O-])C1CCCS1,-146.6,-144.1
CC=C(O)CC(C)=O,CCC(=O)C=C(C)O,-50.9,-48.3
C=C(O)CC(O)=CC,CCC(=O)C=C(C)O,-103.2,-101.5
CCC(=O)CC(C)=O,CCC(=O)C=C(C)O,-14.0,-9.4